Calculated conformers (isolated molecules, atoms numbered as in the SMILES, hydrogens last, machine-learned potential, ±0.1 kcal/mol):

C#C[C@]1(NN)CCNC[C@]1(Br)N(C)CN:

| conformer | shape | ΔE (kcal/mol) |
| --- | --- | --- |
| 1 | C2-C3-N4-N5 -65°; C3-N4-N5-H18 149°; C9-C10-N12-C13 35°; C10-N12-C14-N15 -97°; N12-C14-N15-H32 69°; C2 on C3 axial; N4 on C3 equatorial; Br11 on C10 axial; N12 on C10 equatorial | 0.00 |
| 2 | C2-C3-N4-N5 -63°; C3-N4-N5-H18 75°; C9-C10-N12-C13 -167°; C10-N12-C14-N15 -94°; N12-C14-N15-H32 178°; C2 on C3 axial; N4 on C3 equatorial; Br11 on C10 axial; N12 on C10 equatorial | 4.89 |
| 3 | C2-C3-N4-N5 -172°; C3-N4-N5-H18 155°; C9-C10-N12-C13 29°; C10-N12-C14-N15 139°; N12-C14-N15-H32 177°; C2 on C3 axial; N4 on C3 equatorial; Br11 on C10 axial; N12 on C10 equatorial | 6.04 |
| 4 | C2-C3-N4-N5 -145°; C3-N4-N5-H18 -77°; C9-C10-N12-C13 -164°; C10-N12-C14-N15 -132°; N12-C14-N15-H32 54°; C2 on C3 axial; N4 on C3 equatorial; Br11 on C10 axial; N12 on C10 equatorial | 7.35 |
| 5 | C2-C3-N4-N5 -54°; C3-N4-N5-H18 79°; C9-C10-N12-C13 164°; C10-N12-C14-N15 -167°; N12-C14-N15-H32 77° | 9.81 |

C#C[C@]1(NN)CCNC[C@@]1(Br)N(C)CN:

| conformer | shape | ΔE (kcal/mol) |
| --- | --- | --- |
| 1 | C2-C3-N4-N5 43°; C3-N4-N5-H18 78°; C9-C10-N12-C13 -36°; C10-N12-C14-N15 -153°; N12-C14-N15-H32 -154°; C2 on C3 equatorial; N4 on C3 axial; Br11 on C10 axial; N12 on C10 equatorial | 0.00 |
| 2 | C2-C3-N4-N5 -56°; C3-N4-N5-H18 -106°; C9-C10-N12-C13 -37°; C10-N12-C14-N15 -112°; N12-C14-N15-H32 -57°; C2 on C3 axial; N4 on C3 equatorial; Br11 on C10 equatorial; N12 on C10 axial; hydrogen bond N4-H···N15 2.03 Å | 2.55 |
| 3 | C2-C3-N4-N5 171°; C3-N4-N5-H18 -89°; C9-C10-N12-C13 -40°; C10-N12-C14-N15 89°; N12-C14-N15-H32 -74°; C2 on C3 equatorial; N4 on C3 axial; Br11 on C10 axial; N12 on C10 equatorial | 4.67 |
| 4 | C2-C3-N4-N5 59°; C3-N4-N5-H18 89°; C9-C10-N12-C13 178°; C10-N12-C14-N15 145°; N12-C14-N15-H32 66°; hydrogen bond N4-H···N8 2.14 Å | 6.13 |
| 5 | C2-C3-N4-N5 -161°; C3-N4-N5-H18 88°; C9-C10-N12-C13 -159°; C10-N12-C14-N15 168°; N12-C14-N15-H32 -78°; C2 on C3 axial; N4 on C3 equatorial; Br11 on C10 equatorial; N12 on C10 axial | 6.24 |

COc1ccccc1COc1cnoc1S[C@H]1CCCCNC1:

| conformer | shape | ΔE (kcal/mol) |
| --- | --- | --- |
| 1 | C1-O2-C3-C4 -1°; C7-C8-C9-O10 54°; C8-C9-O10-C11 68°; C9-O10-C11-C12 13°; O14-C15-S16-C17 -84° | 0.00 |
| 2 | C1-O2-C3-C4 2°; C7-C8-C9-O10 -52°; C8-C9-O10-C11 -63°; C9-O10-C11-C12 -22°; O14-C15-S16-C17 -83° | 0.94 |
| 3 | C1-O2-C3-C4 10°; C7-C8-C9-O10 -79°; C8-C9-O10-C11 -65°; C9-O10-C11-C12 -60°; O14-C15-S16-C17 50° | 1.85 |
| 4 | C1-O2-C3-C4 9°; C7-C8-C9-O10 -78°; C8-C9-O10-C11 -59°; C9-O10-C11-C12 75°; O14-C15-S16-C17 -127° | 2.24 |
| 5 | C1-O2-C3-C4 0°; C7-C8-C9-O10 -1°; C8-C9-O10-C11 179°; C9-O10-C11-C12 -1°; O14-C15-S16-C17 -78° | 2.75 |

COC[C@H]1C[C@H]1c1ccc(F)cc1:

| conformer | shape | ΔE (kcal/mol) |
| --- | --- | --- |
| 1 | C1-O2-C3-C4 176°; O2-C3-C4-C5 -157°; C5-C6-C7-C8 139° | 0.00 |
| 2 | C1-O2-C3-C4 179°; O2-C3-C4-C5 84°; C5-C6-C7-C8 -36° | 1.19 |
| 3 | C1-O2-C3-C4 -75°; O2-C3-C4-C5 -156°; C5-C6-C7-C8 -47° | 1.70 |
| 4 | C1-O2-C3-C4 -69°; O2-C3-C4-C5 95°; C5-C6-C7-C8 147° | 1.84 |
| 5 | C1-O2-C3-C4 -164°; O2-C3-C4-C5 -14°; C5-C6-C7-C8 -34° | 1.98 |